Computed reaction enthalpies from bond strengths (gas phase, 298.15 K, bond dissociation enthalpies in kcal/mol, ±0.6 kcal/mol)

COCC=Cc1cccc(C(F)(F)F)c1 + ClCl -> COCC=CCl + FC(F)(F)c1cccc(Cl)c1: ΔH -16.3 kcal/mol
  broken: C-C in COCC=Cc1cccc(C(F)(F)F)c1 117.6, Cl-Cl in ClCl 57.8
  formed: C-Cl in COCC=CCl 95.2, C-Cl in FC(F)(F)c1cccc(Cl)c1 96.5